## Geometry and vibrations of CC(=O)O[C@@H]1CCN(C(C)(C)C)C(=O)C1, C11H19NO3 (computed, gas phase, Å, at the energy minimum)

34
C11H19NO3
C -4.2403 -0.1611 0.3499
C -3.4050 0.3128 -0.8015
O -3.7165 0.2540 -1.9633
O -2.2315 0.8126 -0.3684
C -1.3266 1.2832 -1.3922
C -0.5937 0.1212 -2.0194
C 0.1390 -0.6804 -0.9624
N 0.9891 0.1321 -0.0854
C 1.9131 -0.5935 0.8445
C 2.1967 -2.0029 0.3254
C 3.2582 0.1307 0.9156
C 1.2680 -0.7101 2.2258
C 0.6553 1.4261 0.2161
O 1.1513 2.0490 1.1432
C -0.3210 2.1579 -0.6915
H -3.7852 -1.0554 0.7734
H -4.2708 0.5953 1.1298
H -5.2395 -0.3928 -0.0008
H -1.9056 1.8357 -2.1292
H -1.2834 -0.5329 -2.5500
H 0.1172 0.5222 -2.7444
H 0.7613 -1.4106 -1.4689
H -0.5875 -1.2344 -0.3589
H 2.6561 -1.9853 -0.6629
H 1.3079 -2.6307 0.2951
H 2.9041 -2.4670 1.0102
H 3.6918 0.2053 -0.0822
H 3.1570 1.1250 1.3332
H 3.9388 -0.4495 1.5391
H 0.3112 -1.2303 2.1518
H 1.1050 0.2708 2.6619
H 1.9155 -1.2880 2.8857
H -0.8053 2.9117 -0.0764
H 0.2753 2.6792 -1.4430

Vibrational wavenumbers, cm⁻¹: 33, 40, 55, 75, 98, 107, 162, 196, 219, 238, 246, 263, 305, 329, 349, 368, 378, 398, 428, 437, 457, 498, 518, 575, 604, 618, 660, 673, 738, 813, 860, 896, 918, 942, 944, 965, 968, 987, 1013, 1045, 1056, 1060, 1065, 1072, 1095, 1130, 1185, 1195, 1249, 1254, 1267, 1281, 1285, 1290, 1349, 1359, 1384, 1395, 1396, 1401, 1402, 1416, 1428, 1458, 1469, 1477, 1480, 1488, 1491, 1498, 1503, 1505, 1518, 1531, 1538, 1715, 1797, 3008, 3033, 3039, 3044, 3053, 3060, 3064, 3102, 3103, 3107, 3117, 3121, 3126, 3133, 3134, 3140, 3155, 3179, 3181
Zero-point energy: 8.046 eV
Entropy at 298.15 K (vibrations below 60 cm^-1 counted as 60): 525.4 J/(mol K)
Rotational constants (GHz): 1.098, 0.361, 0.345